# Bond dissociation enthalpies of CC(C)(F)CC#N (calculated, isolated molecules, 298.15 K, ±1.8 kJ/mol)

bond	radicals formed	bond dissociation enthalpy (kJ/mol)
C-C	[CH3] + C[C](F)CC#N	389.5
C-F	C[C](C)CC#N + [F]	486.3
C-C	C[C](C)F + [CH2]C#N	349.4
C-C	[CH2]C(C)(C)F + [C]#N	510.7
C-H	[CH2]C(C)(F)CC#N + [H]	434.8
C-H	CC(C)(F)[CH]C#N + [H]	397.7